Bond dissociation enthalpy by substituent, calculated (isolated molecules, 298.15 K, ±0.5 kcal/mol):

substituent: molecule; product; bond dissociation enthalpy (kcal/mol)
vinyl: C=CCSCOC(C)=O; C=C[CH]SCOC(C)=O + [H]; 82.4
ethynyl: C#CCSCOC(C)=O; C#C[CH]SCOC(C)=O + [H]; 83.7
4-nitrophenyl: CC(=O)OCSCc1ccc([N+](=O)[O-])cc1; CC(=O)OCS[CH]c1ccc([N+](=O)[O-])cc1 + [H]; 84.1
4-pyridyl: CC(=O)OCSCc1ccncc1; CC(=O)OCS[CH]c1ccncc1 + [H]; 85.2
phenyl: CC(=O)OCSCc1ccccc1; CC(=O)OCS[CH]c1ccccc1 + [H]; 85.3
formyl: CC(=O)OCSCC=O; CC(=O)OCS[CH]C=O + [H]; 85.4
methoxycarbonyl: COC(=O)CSCOC(C)=O; COC(=O)[CH]SCOC(C)=O + [H]; 87.6
cyano: CC(=O)OCSCC#N; CC(=O)OCS[CH]C#N + [H]; 87.6
carboxy: CC(=O)OCSCC(=O)O; CC(=O)OCS[CH]C(=O)O + [H]; 87.7
acetyl: CC(=O)CSCOC(C)=O; CC(=O)[CH]SCOC(C)=O + [H]; 87.8
methylthio: CSCSCOC(C)=O; CS[CH]SCOC(C)=O + [H]; 90.5
dimethylamino: CC(=O)OCSCN(C)C; CC(=O)OCS[CH]N(C)C + [H]; 90.9
mercapto: CC(=O)OCSCS; CC(=O)OCS[CH]S + [H]; 91.3
amino: CC(=O)OCSCN; CC(=O)OCS[CH]N + [H]; 91.4
carbamoyl: CC(=O)OCSCC(N)=O; CC(=O)OCS[CH]C(N)=O + [H]; 91.6
benzyl: CC(=O)OCSCCc1ccccc1; CC(=O)OCS[CH]Cc1ccccc1 + [H]; 92.2
methoxy: COCSCOC(C)=O; CO[CH]SCOC(C)=O + [H]; 92.5
cyclopropyl: CC(=O)OCSCC1CC1; CC(=O)OCS[CH]C1CC1 + [H]; 92.5
methyl: CCSCOC(C)=O; C[CH]SCOC(C)=O + [H]; 92.8
hydroxy: CC(=O)OCSCO; CC(=O)OCS[CH]O + [H]; 92.8
nitro: CC(=O)OCSC[N+](=O)[O-]; CC(=O)OCS[CH][N+](=O)[O-] + [H]; 93.4
isopropyl: CC(=O)OCSCC(C)C; CC(=O)OCS[CH]C(C)C + [H]; 93.5
acetamido: CC(=O)NCSCOC(C)=O; CC(=O)N[CH]SCOC(C)=O + [H]; 93.7
tert-butyl: CC(=O)OCSCC(C)(C)C; CC(=O)OCS[CH]C(C)(C)C + [H]; 94.4
H: CSCOC(C)=O; [CH2]SCOC(C)=O + [H]; 94.6
aminomethyl: CC(=O)OCSCCN; CC(=O)OCS[CH]CN + [H]; 94.7
chloro: CC(=O)OCSCCl; CC(=O)OCS[CH]Cl + [H]; 94.9
ethyl: CCCSCOC(C)=O; CC[CH]SCOC(C)=O + [H]; 95.0
acetoxy: CC(=O)OCSCOC(C)=O; CC(=O)O[CH]SCOC(C)=O + [H]; 95.3
methylsulfonyl: CC(=O)OCSCS(C)(=O)=O; CC(=O)OCS[CH]S(C)(=O)=O + [H]; 95.4
bromo: CC(=O)OCSCBr; CC(=O)OCS[CH]Br + [H]; 95.4
hydroxymethyl: CC(=O)OCSCCO; CC(=O)OCS[CH]CO + [H]; 96.8
trifluoromethyl: CC(=O)OCSCC(F)(F)F; CC(=O)OCS[CH]C(F)(F)F + [H]; 97.7
fluoro: CC(=O)OCSCF; CC(=O)OCS[CH]F + [H]; 98.4

dimethylamino: CC(C)c1ccnc(N(C)C)n1; CC(C)c1c[c]nc(N(C)C)n1 + [H]; 105.6
tert-butyl: CC(C)c1ccnc(C(C)(C)C)n1; CC(C)c1c[c]nc(C(C)(C)C)n1 + [H]; 105.9
phenyl: CC(C)c1ccnc(-c2ccccc2)n1; CC(C)c1c[c]nc(-c2ccccc2)n1 + [H]; 106.0
vinyl: C=Cc1nccc(C(C)C)n1; C=Cc1n[c]cc(C(C)C)n1 + [H]; 106.0
isopropyl: CC(C)c1ccnc(C(C)C)n1; CC(C)c1c[c]nc(C(C)C)n1 + [H]; 106.0
cyclopropyl: CC(C)c1ccnc(C2CC2)n1; CC(C)c1c[c]nc(C2CC2)n1 + [H]; 106.0
methyl: Cc1nccc(C(C)C)n1; Cc1n[c]cc(C(C)C)n1 + [H]; 106.1
ethyl: CCc1nccc(C(C)C)n1; CCc1n[c]cc(C(C)C)n1 + [H]; 106.1
aminomethyl: CC(C)c1ccnc(CN)n1; CC(C)c1c[c]nc(CN)n1 + [H]; 106.2
benzyl: CC(C)c1ccnc(Cc2ccccc2)n1; CC(C)c1c[c]nc(Cc2ccccc2)n1 + [H]; 106.3
amino: CC(C)c1ccnc(N)n1; CC(C)c1c[c]nc(N)n1 + [H]; 106.4
methylthio: CSc1nccc(C(C)C)n1; CSc1n[c]cc(C(C)C)n1 + [H]; 106.5
methoxy: COc1nccc(C(C)C)n1; COc1n[c]cc(C(C)C)n1 + [H]; 106.5
H: CC(C)c1ccncn1; CC(C)c1c[c]ncn1 + [H]; 106.6
methoxycarbonyl: COC(=O)c1nccc(C(C)C)n1; COC(=O)c1n[c]cc(C(C)C)n1 + [H]; 106.7
ethynyl: C#Cc1nccc(C(C)C)n1; C#Cc1n[c]cc(C(C)C)n1 + [H]; 106.7
acetyl: CC(=O)c1nccc(C(C)C)n1; CC(=O)c1n[c]cc(C(C)C)n1 + [H]; 106.7
formyl: CC(C)c1ccnc(C=O)n1; CC(C)c1c[c]nc(C=O)n1 + [H]; 106.8
hydroxymethyl: CC(C)c1ccnc(CO)n1; CC(C)c1c[c]nc(CO)n1 + [H]; 106.8
acetamido: CC(=O)Nc1nccc(C(C)C)n1; CC(=O)Nc1n[c]cc(C(C)C)n1 + [H]; 106.8
mercapto: CC(C)c1ccnc(S)n1; CC(C)c1c[c]nc(S)n1 + [H]; 106.9
carbamoyl: CC(C)c1ccnc(C(N)=O)n1; CC(C)c1c[c]nc(C(N)=O)n1 + [H]; 107.2
hydroxy: CC(C)c1ccnc(O)n1; CC(C)c1c[c]nc(O)n1 + [H]; 107.2
bromo: CC(C)c1ccnc(Br)n1; CC(C)c1c[c]nc(Br)n1 + [H]; 107.4
chloro: CC(C)c1ccnc(Cl)n1; CC(C)c1c[c]nc(Cl)n1 + [H]; 107.4
acetoxy: CC(=O)Oc1nccc(C(C)C)n1; CC(=O)Oc1n[c]cc(C(C)C)n1 + [H]; 107.6
trifluoromethyl: CC(C)c1ccnc(C(F)(F)F)n1; CC(C)c1c[c]nc(C(F)(F)F)n1 + [H]; 107.7
cyano: CC(C)c1ccnc(C#N)n1; CC(C)c1c[c]nc(C#N)n1 + [H]; 107.8
fluoro: CC(C)c1ccnc(F)n1; CC(C)c1c[c]nc(F)n1 + [H]; 107.9
carboxy: CC(C)c1ccnc(C(=O)O)n1; CC(C)c1c[c]nc(C(=O)O)n1 + [H]; 108.0
methylsulfonyl: CC(C)c1ccnc(S(C)(=O)=O)n1; CC(C)c1c[c]nc(S(C)(=O)=O)n1 + [H]; 108.0
nitro: CC(C)c1ccnc([N+](=O)[O-])n1; CC(C)c1c[c]nc([N+](=O)[O-])n1 + [H]; 108.3

isopropyl: C=CCNC(=O)NC(C)C; C=CC[NH] + CC(C)N[C]=O; 93.8
4-fluorophenyl: C=CCNC(=O)Nc1ccc(F)cc1; C=CC[NH] + O=[C]Nc1ccc(F)cc1; 94.1
propargyl: C#CCNC(=O)NCC=C; C#CCN[C]=O + C=CC[NH]; 94.4
H: C=CCNC(N)=O; C=CC[NH] + N[C]=O; 94.6
benzyl: C=CCNC(=O)NCc1ccccc1; C=CC[NH] + O=[C]NCc1ccccc1; 94.8
2-thienyl: C=CCNC(=O)Nc1cccs1; C=CC[NH] + O=[C]Nc1cccs1; 95.4
fluoromethyl: C=CCNC(=O)NCF; C=CC[NH] + O=[C]NCF; 96.2
silyl: C=CCNC(=O)N[SiH3]; C=CC[NH] + O=[C]N[SiH3]; 96.2
cyanomethyl: C=CCNC(=O)NCC#N; C=CC[NH] + N#CCN[C]=O; 96.5
chloromethyl: C=CCNC(=O)NCCl; C=CC[NH] + O=[C]NCCl; 96.6
methoxy: C=CCNC(=O)NOC; C=CC[NH] + CON[C]=O; 97.3